Computed enthalpies of isomers (gas phase, 298.15 K):

C15H27ClN2 (±0.012 eV):

isomer                                                relative enthalpy (eV)
CN(C)[C@@]12CCC[C@@H]1NC[C@H]1C[C@@H](Cl)CC[C@@H]1C2  0.000
CN(C)[C@@]12CCC[C@@H]1NC[C@@H]1C[C@H](Cl)CC[C@@H]1C2  0.054
CN(C)[C@@]12CCC[C@@H]1NC[C@@H]1C[C@H](Cl)CC[C@H]1C2   0.080
CN(C)[C@@]12CCC[C@@H]1NC[C@@H]1C[C@@H](Cl)CC[C@H]1C2  0.127

C11H12N4O2 (±0.03 eV):

isomer                                relative enthalpy (eV)
O=C(Nc1ccccc1CCO)c1nnc[nH]1           0.000
CNc1cccc(OCC(=O)c2ncn[nH]2)c1         1.133
CN(C)c1c([N+](=O)[O-])ccc2c(N)ccnc12  3.138

C15H16O2 (±0.012 eV):

isomer                             relative enthalpy (eV)
C=C/C=C(/C(=C)C)C(=O)c1ccc(OC)cc1  0.000
C=C/C=C(\C(=C)C)C(=O)c1ccc(OC)cc1  0.078

C6H8O2S (±0.018 eV):

isomer                    relative enthalpy (eV)
CS/C=C/C=C\C(=O)O         0.000
O=C(O)/C=C(\S)C1CC1       0.299
OCCc1ccc(S)o1             0.457
C=CCC(=S)OC(C)=O          0.507
COc1cscc1CO               0.555
CSc1ccc(CO)o1             0.614
CSc1cocc1CO               0.685
C=CC1=C[C@@H]1S(C)(=O)=O  2.768

C9H14O (±0.02 eV):

isomer                      relative enthalpy (eV)
C/C=C/[C@@H](C=O)C1CCC1     0.000
C=C(C)[C@@H](C=O)CC1CC1     0.059
CC(=O)[C@@H]1C=C1C(C)(C)C   0.458
C#CC[C@@H]1O[C@H]1C(C)(C)C  1.030

C11H12N2O4 (±0.03 eV):

isomer                                  relative enthalpy (eV)
CC(=O)Oc1cccc(NC(=O)CC(N)=O)c1          0.000
CC(=O)Oc1cccc(C(=O)NCC(N)=O)c1          0.065
C/N=C(/CCC(=O)O)c1ccc([N+](=O)[O-])cc1  3.859